Conformers (calculated, gas phase, atoms numbered as in the SMILES, hydrogens last, machine-learned potential, ±0.4 kJ/mol):

C=C[C@@H](OC/C=C/OC)c1ccc(OC)cc1:

conformer  shape                                                                                     ΔE (kJ/mol)
1          C1-C2-C3-O4 -131°; C2-C3-O4-C5 -149°; C3-O4-C5-C6 -62°; O4-C5-C6-C7 118°; C6-C7-O8-C9 3°  0.0
2          C1-C2-C3-O4 1°; C2-C3-O4-C5 -152°; C3-O4-C5-C6 -63°; O4-C5-C6-C7 119°; C6-C7-O8-C9 4°     0.5
3          C1-C2-C3-O4 -2°; C2-C3-O4-C5 -171°; C3-O4-C5-C6 178°; O4-C5-C6-C7 114°; C6-C7-O8-C9 1°    1.1
4          C1-C2-C3-O4 120°; C2-C3-O4-C5 -73°; C3-O4-C5-C6 175°; O4-C5-C6-C7 113°; C6-C7-O8-C9 1°    3.7
5          C1-C2-C3-O4 -131°; C2-C3-O4-C5 -165°; C3-O4-C5-C6 -174°; O4-C5-C6-C7 1°; C6-C7-O8-C9 0°   5.5

C=C[C@@H](OC/C=C/Oc1ccccc1)B(O)O:

conformer  shape                                                                                                                      ΔE (kJ/mol)
1          C1-C2-C3-O4 134°; C2-C3-O4-C5 -65°; C3-O4-C5-C6 -67°; O4-C5-C6-C7 119°; C6-C7-O8-C9 154°; hydrogen bond O16-H···O4 2.09 Å  0.0
2          C1-C2-C3-O4 131°; C2-C3-O4-C5 -65°; C3-O4-C5-C6 -67°; O4-C5-C6-C7 115°; C6-C7-O8-C9 4°; hydrogen bond O17-H···O4 2.08 Å    2.3
3          C1-C2-C3-O4 139°; C2-C3-O4-C5 -65°; C3-O4-C5-C6 -66°; O4-C5-C6-C7 118°; C6-C7-O8-C9 153°; hydrogen bond O16-H···O4 2.13 Å  4.1